# Geometry (calculated, isolated molecules, Å, at the energy minimum)

21
C7H12O2
H 2.98 0.67 2.48
C -0.54 0.11 0.35
C 3.07 -0.42 2.53
C 0.78 -0.78 2.19
H 1.59 0.44 0.66
H 0.17 1.34 -1.19
H -2.80 0.55 -0.91
H -1.40 -0.40 0.77
H -1.12 0.58 -3.46
O -1.74 -1.21 -2.62
H -2.20 2.00 -1.74
H -2.86 0.28 -3.37
C -0.69 0.83 -0.77
H -0.09 -1.27 2.59
C -1.92 0.18 -2.83
O 1.86 -1.01 2.96
C -1.98 0.95 -1.52
H -1.02 -1.31 -1.99
H 3.36 -0.80 1.55
H 3.82 -0.69 3.26
C 0.72 -0.05 1.06
SMILES: CO/C=C/C=C/CCO

21
C7H12O2
O 0.70 -1.95 -1.81
H 1.15 -1.27 0.57
C -0.80 1.17 2.13
C -0.48 -0.37 -0.52
H 0.92 -0.12 2.62
C 0.21 0.10 1.83
H -0.92 -0.89 -2.53
H 0.66 2.68 2.63
C 0.69 -2.62 -3.06
C 0.36 -0.54 0.66
H 0.74 2.09 0.34
H -0.94 3.32 2.21
H -1.28 0.36 -0.51
C -0.20 2.56 1.96
H -1.67 1.08 1.48
H 0.77 -1.91 -3.88
O 0.18 2.81 0.62
H 1.55 -3.28 -3.07
C -0.29 -1.04 -1.66
H -1.15 1.06 3.16
H -0.22 -3.21 -3.17
SMILES: CO/C=C\C=C/CCO

21
C7H12O2
C 0.18 0.60 -2.31
H 0.07 -1.42 -1.89
H -0.54 0.73 0.28
C -0.04 -0.43 -1.48
H -1.28 -0.14 2.40
C 0.49 2.84 -2.86
H 0.26 3.82 -2.45
C -1.00 -1.17 2.18
H -0.07 -1.47 4.11
C 0.19 -1.55 3.06
C -0.43 -0.28 -0.09
H 0.47 0.45 -3.35
H -1.84 -1.81 2.44
H 1.42 -0.60 1.91
O 0.04 1.89 -1.91
H 1.56 2.75 -3.02
H -0.54 -2.33 0.35
C -0.66 -1.31 0.73
H -0.03 2.72 -3.81
O 1.29 -0.69 2.86
H 0.47 -2.59 2.86
SMILES: CO/C=C\C=C\CCO

47
C17H23ClN2O3S
S 2.09 -3.43 -1.84
H -3.19 -0.72 3.80
C -1.16 -0.86 1.09
H 1.44 -2.38 -2.34
N 0.64 -2.43 0.60
H -1.30 2.15 1.54
H 1.15 2.99 -0.84
H -4.94 -0.15 1.84
H -3.09 0.81 0.44
H -2.21 2.12 3.05
C -0.37 -1.94 1.48
O 2.25 -0.96 1.23
C -1.61 -2.13 3.52
H 1.06 0.62 -4.08
C -3.02 0.81 1.53
H -4.45 0.90 3.17
H 2.36 -0.58 -3.91
C -0.90 -0.21 -0.24
C 1.91 0.30 -3.46
H -0.09 1.27 -2.15
H 0.92 0.38 0.47
O 1.47 -0.07 -2.17
C 2.29 2.62 -2.65
H 3.47 -3.23 0.07
H 3.03 3.41 -2.50
C -2.19 -0.40 1.92
H 3.80 1.09 -2.82
C 1.70 2.17 -1.31
Cl 3.45 1.88 -5.00
O -1.67 -0.31 -1.18
H 1.50 3.03 -3.28
C 2.83 -2.52 -0.46
C -4.44 0.78 2.08
N 0.26 0.52 -0.29
C 2.91 1.44 -3.35
C 0.76 1.00 -1.52
H -1.79 -2.62 4.47
C -2.40 -1.05 3.14
H 3.47 -1.72 -0.83
H 0.03 -3.43 2.97
C -2.30 2.09 1.97
C -0.59 -2.59 2.69
C 1.88 -1.90 0.54
H 0.42 -3.15 -0.07
H 2.49 1.86 -0.63
H -5.01 1.60 1.66
H -2.86 2.97 1.65
SMILES: CC(C)c1cccc(NC(=O)CS)c1C(=O)N[C@H]1CC[C@H](Cl)CO1

22
C7H13NO
C 1.22 -1.57 -0.57
H -1.62 0.17 1.71
H -3.34 1.42 0.39
H 0.17 0.95 -0.65
N 1.71 -1.04 -1.84
C -1.27 0.80 0.90
H 1.35 -2.65 -0.47
H -1.84 2.64 1.99
H 1.28 -1.54 -2.61
C -2.31 1.55 0.11
H -0.80 -1.20 -1.30
C -1.41 2.28 1.07
H 2.15 -1.50 1.42
C 1.92 -0.83 0.59
H 2.71 -1.18 -1.93
H -0.71 -1.78 0.38
H -2.13 1.68 -0.94
H -0.63 2.89 0.66
H 2.85 -0.37 0.24
O 1.02 0.17 1.07
C -0.08 0.26 0.17
C -0.23 -1.15 -0.37
SMILES: N[C@H]1CO[C@H](C2CC2)C1

23
C8H8N2O5
C 1.55 -0.06 0.46
H 3.68 0.00 0.34
C -1.20 -1.06 -0.16
C 2.81 1.90 -0.17
H 1.50 -1.09 0.80
N -1.38 -2.47 1.76
C 0.38 0.67 0.30
C -2.08 -0.61 -1.32
H -0.53 2.54 -0.18
H 3.76 2.38 -0.35
H -0.31 -1.57 -0.52
O -1.34 -0.19 -2.35
O -0.86 0.10 0.57
H 1.66 3.66 -0.60
C 0.40 2.00 -0.08
H -2.92 -1.61 0.87
H -1.94 0.17 -3.01
O -0.17 -2.62 1.70
O -3.28 -0.57 -1.28
C 1.63 2.62 -0.31
O -2.11 -2.77 2.67
N -1.99 -1.95 0.63
C 2.77 0.56 0.22
SMILES: O=C(O)[C@H](N[N+](=O)[O-])Oc1ccccc1